# Computed tautomers (isolated molecules, 298.15 K, ±0.02 eV)

tautomer A: tautomer B | ΔH (A to B) (eV) | ΔG (A to B) (eV)
COC(=O)COCOCCc1ccccc1: COC(O)=COCOCCc1ccccc1 | 1.180 | 1.173
COC(=O)COCOCSC: COC(O)=COCOCSC | 1.038 | 1.037
COCCOCOCC(=O)O: COCCOCOC=C(O)O | 0.994 | 0.968